## Calculated conformers (isolated molecules, atoms numbered as in the SMILES, hydrogens last, ±0.004 eV)

### CCN(c1cc(OC)ncc1S)[C@](C)(CO)Nc1cnn[nH]1

| conformer | shape | ΔE (eV) |
| --- | --- | --- |
| 1 | C1-C2-N3-C4 -65°; C2-N3-C4-C5 -60°; C5-C6-O7-C8 180°; C10-C11-S12-H33 -91°; C2-N3-C13-C14 -170° | 0.000 |
| 2 | C1-C2-N3-C4 -66°; C2-N3-C4-C5 -62°; C5-C6-O7-C8 180°; C10-C11-S12-H33 -99°; C2-N3-C13-C14 -171° | 0.011 |
| 3 | C1-C2-N3-C4 -66°; C2-N3-C4-C5 -60°; C5-C6-O7-C8 180°; C10-C11-S12-H33 175°; C2-N3-C13-C14 177° | 0.084 |
| 4 | C1-C2-N3-C4 -64°; C2-N3-C4-C5 -53°; C5-C6-O7-C8 -179°; C10-C11-S12-H33 165°; C2-N3-C13-C14 170°; hydrogen bond N22-H···O16 1.97 Å | 0.115 |
| 5 | C1-C2-N3-C4 43°; C2-N3-C4-C5 -130°; C5-C6-O7-C8 178°; C10-C11-S12-H33 101°; C2-N3-C13-C14 21° | 0.158 |

### CC[C@H]1C[C@H](F)CC[C@H]1C(=O)O

| conformer | shape | ΔE (eV) |
| --- | --- | --- |
| 1 | C1-C2-C3-C4 60°; C8-C9-C10-O11 9°; C9-C10-O12-H27 -179°; C2 on C3 axial; F6 on C5 equatorial; C10 on C9 equatorial | 0.000 |
| 2 | C1-C2-C3-C4 60°; C8-C9-C10-O11 -176°; C9-C10-O12-H27 -180°; C2 on C3 axial; F6 on C5 equatorial; C10 on C9 equatorial | 0.046 |
| 3 | C1-C2-C3-C4 167°; C8-C9-C10-O11 -174°; C9-C10-O12-H27 -179°; C2 on C3 axial; F6 on C5 equatorial; C10 on C9 equatorial | 0.102 |
| 4 | C1-C2-C3-C4 -70°; C8-C9-C10-O11 15°; C9-C10-O12-H27 -179°; C2 on C3 axial; F6 on C5 equatorial; C10 on C9 equatorial | 0.143 |
| 5 | C1-C2-C3-C4 58°; C8-C9-C10-O11 13°; C9-C10-O12-H27 -179° | 0.184 |

### CC[C@H]1C[C@H](F)CC[C@@H]1C(=O)O

| conformer | shape | ΔE (eV) |
| --- | --- | --- |
| 1 | C1-C2-C3-C4 62°; C8-C9-C10-O11 -86°; C9-C10-O12-H27 -176°; C2 on C3 equatorial; F6 on C5 axial; C10 on C9 equatorial | 0.000 |
| 2 | C1-C2-C3-C4 -67°; C8-C9-C10-O11 -79°; C9-C10-O12-H27 -177°; C2 on C3 equatorial; F6 on C5 axial; C10 on C9 equatorial | 0.021 |
| 3 | C1-C2-C3-C4 173°; C8-C9-C10-O11 -72°; C9-C10-O12-H27 -177°; C2 on C3 equatorial; F6 on C5 axial; C10 on C9 equatorial | 0.053 |
| 4 | C1-C2-C3-C4 171°; C8-C9-C10-O11 -134°; C9-C10-O12-H27 178°; C2 on C3 axial; F6 on C5 equatorial; C10 on C9 axial | 0.081 |
| 5 | C1-C2-C3-C4 61°; C8-C9-C10-O11 -134°; C9-C10-O12-H27 178°; C2 on C3 axial; F6 on C5 equatorial; C10 on C9 axial | 0.083 |

### CC[C@H]1C[C@@H](F)CC[C@H]1C(=O)O

| conformer | shape | ΔE (eV) |
| --- | --- | --- |
| 1 | C1-C2-C3-C4 176°; C8-C9-C10-O11 86°; C9-C10-O12-H27 177°; C2 on C3 equatorial; F6 on C5 equatorial; C10 on C9 axial | 0.000 |
| 2 | C1-C2-C3-C4 64°; C8-C9-C10-O11 89°; C9-C10-O12-H27 177°; C2 on C3 equatorial; F6 on C5 equatorial; C10 on C9 axial | 0.012 |
| 3 | C1-C2-C3-C4 175°; C8-C9-C10-O11 -120°; C9-C10-O12-H27 -180°; C2 on C3 equatorial; F6 on C5 equatorial; C10 on C9 axial | 0.044 |
| 4 | C1-C2-C3-C4 -45°; C8-C9-C10-O11 50°; C9-C10-O12-H27 -180°; C2 on C3 equatorial; F6 on C5 equatorial; C10 on C9 axial | 0.096 |
| 5 | C1-C2-C3-C4 178°; C8-C9-C10-O11 95°; C9-C10-O12-H27 -4°; C2 on C3 equatorial; F6 on C5 equatorial; C10 on C9 axial | 0.223 |

### CC[C@H]1C[C@@H](F)CC[C@@H]1C(=O)O

| conformer | shape | ΔE (eV) |
| --- | --- | --- |
| 1 | C1-C2-C3-C4 62°; C8-C9-C10-O11 -82°; C9-C10-O12-H27 -176°; C2 on C3 equatorial; F6 on C5 equatorial; C10 on C9 equatorial | 0.000 |
| 2 | C1-C2-C3-C4 -66°; C8-C9-C10-O11 -74°; C9-C10-O12-H27 -178°; C2 on C3 equatorial; F6 on C5 equatorial; C10 on C9 equatorial | 0.021 |
| 3 | C1-C2-C3-C4 173°; C8-C9-C10-O11 -72°; C9-C10-O12-H27 -176°; C2 on C3 equatorial; F6 on C5 equatorial; C10 on C9 equatorial | 0.051 |
| 4 | C1-C2-C3-C4 59°; C8-C9-C10-O11 -125°; C9-C10-O12-H27 179°; C2 on C3 axial; F6 on C5 axial; C10 on C9 axial | 0.077 |
| 5 | C1-C2-C3-C4 55°; C8-C9-C10-O11 -1°; C9-C10-O12-H27 -179°; C2 on C3 axial; F6 on C5 axial; C10 on C9 axial | 0.083 |

### COC(C#N)(CS)OC

| conformer | shape | ΔE (eV) |
| --- | --- | --- |
| 1 | C1-O2-C3-C4 -180°; O2-C3-C6-S7 57°; C3-C6-S7-H15 -55°; O2-C3-O8-C9 -60° | 0.000 |
| 2 | C1-O2-C3-C4 -64°; O2-C3-C6-S7 -69°; C3-C6-S7-H15 55°; O2-C3-O8-C9 176° | 0.006 |
| 3 | C1-O2-C3-C4 15°; O2-C3-C6-S7 -63°; C3-C6-S7-H15 67°; O2-C3-O8-C9 58° | 0.039 |
| 4 | C1-O2-C3-C4 58°; O2-C3-C6-S7 172°; C3-C6-S7-H15 158°; O2-C3-O8-C9 -62° | 0.046 |
| 5 | C1-O2-C3-C4 -63°; O2-C3-C6-S7 -64°; C3-C6-S7-H15 -54°; O2-C3-O8-C9 -178° | 0.055 |

18
COC(C#N)(CS)OC conformer 1, 0.000 eV
C -1.409 0.718 1.067
O -0.942 0.538 -0.266
C 0.188 -0.283 -0.376
C 0.487 -0.318 -1.834
N 0.801 -0.342 -2.946
C -0.026 -1.698 0.159
S -1.387 -2.583 -0.624
O 1.280 0.210 0.336
C 1.717 1.508 -0.064
H -2.154 1.504 1.013
H -0.600 1.021 1.731
H -1.874 -0.190 1.454
H 0.871 -2.278 -0.043
H -0.150 -1.642 1.237
H -2.323 -1.658 -0.385
H 0.914 2.237 0.030
H 2.531 1.764 0.605
H 2.076 1.492 -1.093

18
COC(C#N)(CS)OC conformer 2, 0.006 eV
C 0.283 -2.034 -1.187
O 0.952 -0.847 -0.764
C 0.124 0.137 -0.260
C -0.812 0.623 -1.334
N -1.531 1.023 -2.147
C 1.024 1.310 0.132
S 2.080 0.960 1.551
O -0.623 -0.410 0.781
C -1.470 0.499 1.468
H 1.045 -2.653 -1.647
H -0.489 -1.798 -1.922
H -0.161 -2.550 -0.340
H 1.615 1.576 -0.741
H 0.418 2.171 0.404
H 2.630 -0.145 1.039
H -2.129 1.026 0.775
H -2.068 -0.103 2.143
H -0.888 1.214 2.049

18
COC(C#N)(CS)OC conformer 3, 0.039 eV
C -0.588 1.741 0.590
O 0.205 0.586 0.849
C 0.344 -0.378 -0.156
C -0.086 0.146 -1.487
N -0.456 0.507 -2.521
C 1.804 -0.811 -0.196
S 2.939 0.522 -0.621
O -0.373 -1.538 0.133
C -1.769 -1.349 0.323
H -0.143 2.354 -0.192
H -0.603 2.293 1.524
H -1.607 1.479 0.307
H 1.928 -1.587 -0.948
H 2.038 -1.227 0.780
H 2.737 1.229 0.495
H -2.186 -2.338 0.478
H -1.958 -0.732 1.200
H -2.226 -0.897 -0.560

18
COC(C#N)(CS)OC conformer 4, 0.046 eV
C -0.435 -1.877 -1.302
O 0.399 -0.757 -1.008
C 0.244 -0.239 0.277
C 0.517 -1.292 1.296
N 0.773 -2.144 2.033
C 1.277 0.879 0.381
S 1.032 1.796 1.927
O -1.064 0.177 0.544
C -1.530 1.225 -0.304
H -0.197 -2.716 -0.648
H -0.221 -2.142 -2.331
H -1.487 -1.618 -1.193
H 1.159 1.524 -0.486
H 2.267 0.434 0.360
H 2.273 2.289 1.974
H -2.594 1.305 -0.110
H -1.048 2.171 -0.058
H -1.365 0.983 -1.353